Reaction thermochemistry (calculated, gas phase, 298.15 K, ±0.6 kcal/mol)

reaction: heat of reaction (kcal/mol) | Gibbs energy of reaction (kcal/mol)
C=CCC=CC=NBr + BrBr -> C=CCC(Br)C(Br)C=NBr: -23.3 | -11.4
CCCC(C)(C)O + ClCl -> CCCC(C)(O)CCl + Cl: -29.7 | -29.0
ClN1CCCO1 + ClCl -> ClC1CCON1Cl + Cl: -28.2 | -27.8